Conformers, computed (gas phase, atoms numbered as in the SMILES, hydrogens last, machine-learned potential, ±0.004 eV)

O=C1[C@@H](CCO)CC[C@@H]1[N+](=O)[O-]

{"conformer": "1", "shape": "C2-C3-C4-C5 72°; C3-C4-C5-O6 -45°; C4-C5-O6-H18 -65°; C8-C9-N10-O11 134°", "delta_e_ev": 0.000}
{"conformer": "2", "shape": "C2-C3-C4-C5 -69°; C3-C4-C5-O6 81°; C4-C5-O6-H18 -58°; C8-C9-N10-O11 -52°; hydrogen bond O6-H···O1 1.92 Å", "delta_e_ev": 0.064}
{"conformer": "3", "shape": "C2-C3-C4-C5 77°; C3-C4-C5-O6 -48°; C4-C5-O6-H18 -171°; C8-C9-N10-O11 -47°", "delta_e_ev": 0.065}
{"conformer": "4", "shape": "C2-C3-C4-C5 -161°; C3-C4-C5-O6 -62°; C4-C5-O6-H18 -177°; C8-C9-N10-O11 -54°", "delta_e_ev": 0.079}
{"conformer": "5", "shape": "C2-C3-C4-C5 -174°; C3-C4-C5-O6 56°; C4-C5-O6-H18 67°; C8-C9-N10-O11 129°", "delta_e_ev": 0.081}

COCOc1cccc(OC)c1

{"conformer": "1", "shape": "C1-O2-C3-O4 64°; O2-C3-O4-C5 74°; C3-O4-C5-C6 -11°; C8-C9-O10-C11 -179°", "delta_e_ev": 0.000}
{"conformer": "2", "shape": "C1-O2-C3-O4 -63°; O2-C3-O4-C5 -75°; C3-O4-C5-C6 -166°; C8-C9-O10-C11 -179°", "delta_e_ev": 0.005}
{"conformer": "3", "shape": "C1-O2-C3-O4 64°; O2-C3-O4-C5 74°; C3-O4-C5-C6 -12°; C8-C9-O10-C11 -1°", "delta_e_ev": 0.012}
{"conformer": "4", "shape": "C1-O2-C3-O4 -68°; O2-C3-O4-C5 180°; C3-O4-C5-C6 2°; C8-C9-O10-C11 179°", "delta_e_ev": 0.090}

O=C(O)/C(Cc1ccncc1)=N/O

{"conformer": "1", "shape": "O1-C2-O3-H14 -180°; O1-C2-C4-C5 3°; C2-C4-C5-C6 89°; C4-C5-C6-C7 95°; C4-N12-O13-H21 -179°; hydrogen bond O3-H···N12 2.03 Å", "delta_e_ev": 0.000}
{"conformer": "2", "shape": "O1-C2-O3-H14 180°; O1-C2-C4-C5 3°; C2-C4-C5-C6 85°; C4-C5-C6-C7 88°; C4-N12-O13-H21 -179°; hydrogen bond O3-H···N12 2.03 Å", "delta_e_ev": 0.002}
{"conformer": "3", "shape": "O1-C2-O3-H14 0°; O1-C2-C4-C5 4°; C2-C4-C5-C6 87°; C4-C5-C6-C7 90°; C4-N12-O13-H21 -179°", "delta_e_ev": 0.062}
{"conformer": "4", "shape": "O1-C2-O3-H14 1°; O1-C2-C4-C5 -173°; C2-C4-C5-C6 78°; C4-C5-C6-C7 -116°; C4-N12-O13-H21 -178°", "delta_e_ev": 0.165}

COc1cc2ccc(-c3ccccc3)cc2o1

{"conformer": "1", "shape": "C1-O2-C3-C4 0°; C7-C8-C9-C10 142°", "delta_e_ev": 0.000}
{"conformer": "2", "shape": "C1-O2-C3-C4 -172°; C7-C8-C9-C10 38°", "delta_e_ev": 0.067}

Cc1cccc(CCCl)c1

{"conformer": "1", "shape": "C5-C6-C7-C8 89°; C6-C7-C8-Cl9 -180°", "delta_e_ev": 0.000}
{"conformer": "2", "shape": "C5-C6-C7-C8 89°; C6-C7-C8-Cl9 -180°", "delta_e_ev": 0.001}
{"conformer": "3", "shape": "C5-C6-C7-C8 82°; C6-C7-C8-Cl9 68°", "delta_e_ev": 0.024}
{"conformer": "4", "shape": "C5-C6-C7-C8 -100°; C6-C7-C8-Cl9 66°", "delta_e_ev": 0.028}
{"conformer": "5", "shape": "C5-C6-C7-C8 97°; C6-C7-C8-Cl9 -68°", "delta_e_ev": 0.029}

O=C(O)CNC(=O)CCO

{"conformer": "1", "shape": "O1-C2-O3-H11 0°; O1-C2-C4-N5 1°; C2-C4-N5-C6 178°; C4-N5-C6-O7 -1°; N5-C6-C8-C9 155°; hydrogen bond O10-H···O7 2.02 Å", "delta_e_ev": 0.000}
{"conformer": "2", "shape": "O1-C2-O3-H11 180°; O1-C2-C4-N5 120°; C2-C4-N5-C6 77°; C4-N5-C6-O7 -4°; N5-C6-C8-C9 44°; hydrogen bond O3-H···O7 1.76 Å; hydrogen bond N5-H···O10 2.00 Å", "delta_e_ev": 0.055}
{"conformer": "3", "shape": "O1-C2-O3-H11 -1°; O1-C2-C4-N5 5°; C2-C4-N5-C6 78°; C4-N5-C6-O7 16°; N5-C6-C8-C9 62°; hydrogen bond N5-H···O10 2.05 Å", "delta_e_ev": 0.068}
{"conformer": "4", "shape": "O1-C2-O3-H11 0°; O1-C2-C4-N5 0°; C2-C4-N5-C6 174°; C4-N5-C6-O7 -1°; N5-C6-C8-C9 36°; hydrogen bond N5-H···O10 2.04 Å", "delta_e_ev": 0.087}
{"conformer": "5", "shape": "O1-C2-O3-H11 1°; O1-C2-C4-N5 -7°; C2-C4-N5-C6 -73°; C4-N5-C6-O7 -15°; N5-C6-C8-C9 -46°; hydrogen bond N5-H···O10 2.01 Å", "delta_e_ev": 0.103}